Computed reaction enthalpies from bond strengths (isolated molecules, 298.15 K, bond dissociation enthalpies in kJ/mol, from a machine-learned potential, ±2 kJ/mol)

CC(=O)Oc1nc([N+](=O)[O-])co1 + S → O=[N+]([O-])c1coc(S)n1 + CC(=O)O: ΔH -26.5 kJ/mol
  broken: C-O in CC(=O)Oc1nc([N+](=O)[O-])co1 448.8, S-H in S 380.5
  formed: C-S in O=[N+]([O-])c1coc(S)n1 398.5, O-H in CC(=O)O 457.3

NC(=O)c1ccccc1Cl + S → NC(=O)c1cccc(S)c1Cl + [H][H]: ΔH 55.0 kJ/mol
  broken: C-H in NC(=O)c1ccccc1Cl 478.0, S-H in S 380.5
  formed: C-S in NC(=O)c1cccc(S)c1Cl 368.1, H-H in [H][H] 435.4